# Computed conformers (isolated molecules, atoms numbered as in the SMILES, hydrogens last, from a machine-learned potential, ±0.1 kcal/mol)

## CN(C)[C@H]1C[C@H](C=O)OC1=O

conformer,shape,energy above the lowest (kcal/mol)
1,C1-N2-C4-C5 160°; C5-C6-C7-O8 34°,0.00
2,C1-N2-C4-C5 54°; C5-C6-C7-O8 39°,0.25
3,C1-N2-C4-C5 -168°; C5-C6-C7-O8 86°,0.38
4,C1-N2-C4-C5 170°; C5-C6-C7-O8 34°,0.66

## CN(C)[C@H]1C[C@@H](C=O)OC1=O

conformer,shape,energy above the lowest (kcal/mol)
1,C1-N2-C4-C5 63°; C5-C6-C7-O8 -57°,0.00
2,C1-N2-C4-C5 162°; C5-C6-C7-O8 -91°,1.73
3,C1-N2-C4-C5 162°; C5-C6-C7-O8 -44°,2.15
4,C1-N2-C4-C5 168°; C5-C6-C7-O8 -38°,2.45
5,C1-N2-C4-C5 -60°; C5-C6-C7-O8 -89°,2.73

## CN(C)[C@H]1C[C@@H](CN)C(=O)O1

conformer,shape,energy above the lowest (kcal/mol)
1,C1-N2-C4-C5 168°; C5-C6-C7-N8 61°; C6-C7-N8-H24 -166°,0.00
2,C1-N2-C4-C5 170°; C5-C6-C7-N8 -172°; C6-C7-N8-H24 -64°; hydrogen bond N8-H···O10 2.29 Å,1.02
3,C1-N2-C4-C5 170°; C5-C6-C7-N8 -177°; C6-C7-N8-H24 65°,1.56
4,C1-N2-C4-C5 -63°; C5-C6-C7-N8 63°; C6-C7-N8-H24 60°,1.70
5,C1-N2-C4-C5 170°; C5-C6-C7-N8 -65°; C6-C7-N8-H24 58°,2.82

## CN(C)[C@H]1C[C@H](CN)OC1=O

conformer,shape,energy above the lowest (kcal/mol)
1,C1-N2-C4-C5 -166°; C5-C6-C7-N8 -56°; C6-C7-N8-H24 -68°,0.00
2,C1-N2-C4-C5 171°; C5-C6-C7-N8 179°; C6-C7-N8-H24 -179°,0.13
3,C1-N2-C4-C5 58°; C5-C6-C7-N8 -56°; C6-C7-N8-H24 167°,0.24
4,C1-N2-C4-C5 171°; C5-C6-C7-N8 -177°; C6-C7-N8-H24 -63°,0.43
5,C1-N2-C4-C5 -63°; C5-C6-C7-N8 -61°; C6-C7-N8-H24 -54°,0.76

## CN(C)[C@H]1C[C@@H](CN)OC1=O

conformer,shape,energy above the lowest (kcal/mol)
1,C1-N2-C4-C5 -71°; C5-C6-C7-N8 58°; C6-C7-N8-H24 69°,0.00
2,C1-N2-C4-C5 163°; C5-C6-C7-N8 -179°; C6-C7-N8-H24 -64°,0.55
3,C1-N2-C4-C5 53°; C5-C6-C7-N8 57°; C6-C7-N8-H24 -175°,0.81
4,C1-N2-C4-C5 -71°; C5-C6-C7-N8 177°; C6-C7-N8-H24 63°,0.82
5,C1-N2-C4-C5 -71°; C5-C6-C7-N8 60°; C6-C7-N8-H24 -66°,1.03

## CN(C)[C@H]1C[C@@H](CO)C(=O)O1

conformer,shape,energy above the lowest (kcal/mol)
1,C1-N2-C4-C5 -63°; C5-C6-C7-O8 -179°; C6-C7-O8-H24 -55°; hydrogen bond O8-H···O10 2.09 Å,0.00
2,C1-N2-C4-C5 -62°; C5-C6-C7-O8 62°; C6-C7-O8-H24 74°,0.14
3,C1-N2-C4-C5 71°; C5-C6-C7-O8 36°; C6-C7-O8-H24 30°; hydrogen bond O8-H···N2 1.91 Å,1.92
4,C1-N2-C4-C5 171°; C5-C6-C7-O8 -63°; C6-C7-O8-H24 -176°,2.43